Computed conformers of C[N@]1[C@H]2CCCC[C@]21S(N)(=O)=O (gas phase, atoms numbered as in the SMILES, hydrogens last, ±0.4 kJ/mol):

conformer: shape | ΔE (kJ/mol)
1: C7-C8-S9-N10 69°; C8-S9-N10-H25 -118° | 0.00
2: C7-C8-S9-N10 -55°; C8-S9-N10-H25 121° | 1.18
3: C7-C8-S9-N10 73°; C8-S9-N10-H25 66° | 4.03
4: C7-C8-S9-N10 -58°; C8-S9-N10-H25 69° | 5.69
5: C7-C8-S9-N10 -165°; C8-S9-N10-H25 -123° | 10.54